A distorted molecule, calculated positions (Å) and forces (eV/Å, ±0.009). Atoms in the order of the SMILES, hydrogens last

## C[Si](C)(C)C[C@@](N)(O)c1ccccc1

Energy above the relaxed shape: 0.347 eV

atom x y z Fx Fy Fz
C1 -3.546 -0.529 -0.199 -0.656 1.531 -0.263
Si2 -1.712 -0.654 -0.144 0.969 -0.057 -1.398
C3 -1.166 -2.109 -1.253 -0.210 0.062 1.645
C4 -1.149 -0.911 1.576 1.124 -0.297 0.325
C5 -1.059 0.999 -0.803 0.234 -0.336 -0.805
C6 0.422 1.184 -1.155 -0.453 -0.799 -0.681
N7 0.689 0.351 -2.339 0.685 0.729 0.060
O8 0.578 2.574 -1.411 -1.270 0.027 0.001
C9 1.321 0.771 -0.017 -0.180 0.798 0.910
C10 1.357 1.620 1.138 0.692 -1.828 -1.031
C11 2.128 1.248 2.222 0.864 -0.985 -0.377
C12 2.905 0.067 2.180 -1.061 -0.578 -1.318
C13 2.835 -0.791 1.050 -0.468 1.778 0.906
C14 2.032 -0.415 -0.040 0.674 -0.897 -0.452
H15 -3.913 -0.377 -1.232 0.204 -0.120 0.426
H16 -3.970 -1.435 0.171 -0.516 -0.630 0.348
H17 -3.936 0.340 0.401 0.361 -0.869 -0.436
H18 -0.088 -2.233 -1.261 0.123 0.024 0.086
H19 -1.479 -1.986 -2.261 -0.399 0.072 -0.871
H20 -1.618 -3.021 -0.821 0.158 0.225 -0.333
H21 -0.064 -1.073 1.694 -0.358 0.213 -0.271
H22 -1.410 -0.080 2.203 -0.210 0.483 0.383
H23 -1.596 -1.793 1.985 -0.516 -0.593 0.334
H24 -1.278 1.757 -0.092 -0.367 0.714 0.859
H25 -1.636 1.285 -1.699 0.108 -0.153 0.141
H26 0.117 0.709 -3.103 0.086 -0.084 0.232
H27 1.665 0.515 -2.621 -0.530 -0.185 0.059
H28 1.490 2.784 -1.485 1.204 0.135 -0.073
H29 0.801 2.515 1.122 -0.540 0.873 0.070
H30 2.214 1.852 3.094 -0.175 0.486 0.466
H31 3.466 -0.259 3.032 0.303 0.107 0.308
H32 3.402 -1.693 1.049 0.239 -0.493 -0.121
H33 2.002 -1.070 -0.941 -0.119 0.644 0.872